Conformers, calculated (isolated molecules, atoms numbered as in the SMILES, hydrogens last, ±0.1 kcal/mol)

**CN(C)[C@H]1CCC[C@@H](C(C)(C)C)C1**

conformer	shape	relative energy (kcal/mol)
1	C1-N2-C4-C5 161°; C7-C8-C9-C10 -58°; N2 on C4 equatorial; C9 on C8 equatorial	0.00
2	C1-N2-C4-C5 -54°; C7-C8-C9-C10 -175°; N2 on C4 equatorial; C9 on C8 equatorial	0.04
3	C1-N2-C4-C5 71°; C7-C8-C9-C10 -50°	4.62
4	C1-N2-C4-C5 170°; C7-C8-C9-C10 -50°	5.12

**C#Cc1cccc(NC(C)=O)c1CO**

conformer	shape	relative energy (kcal/mol)
1	C6-C7-N8-C9 -19°; C7-N8-C9-C10 177°; C7-C12-C13-O14 59°; C12-C13-O14-H25 63°; hydrogen bond N8-H···O14 2.02 Å	0.00
2	C6-C7-N8-C9 21°; C7-N8-C9-C10 -180°; C7-C12-C13-O14 -59°; C12-C13-O14-H25 -63°; hydrogen bond N8-H···O14 2.02 Å	0.12
3	C6-C7-N8-C9 21°; C7-N8-C9-C10 -176°; C7-C12-C13-O14 -59°; C12-C13-O14-H25 -172°; hydrogen bond N8-H···O14 1.98 Å	1.53
4	C6-C7-N8-C9 118°; C7-N8-C9-C10 -172°; C7-C12-C13-O14 102°; C12-C13-O14-H25 -65°; hydrogen bond O14-H···O11 1.93 Å	2.01
5	C6-C7-N8-C9 -42°; C7-N8-C9-C10 -5°; C7-C12-C13-O14 61°; C12-C13-O14-H25 65°; hydrogen bond N8-H···O14 2.14 Å	3.52

**CCNS(=O)(=O)CBr**

conformer	shape	relative energy (kcal/mol)
1	C1-C2-N3-S4 -166°; C2-N3-S4-O5 -177°; N3-S4-C7-Br8 -55°	0.00
2	C1-C2-N3-S4 -86°; C2-N3-S4-O5 143°; N3-S4-C7-Br8 60°	0.57
3	C1-C2-N3-S4 75°; C2-N3-S4-O5 144°; N3-S4-C7-Br8 -60°	1.48
4	C1-C2-N3-S4 -172°; C2-N3-S4-O5 -14°; N3-S4-C7-Br8 61°	1.53

**OB(O)[C@H](Cl)Cc1ccc(C(F)(F)F)cc1**

conformer	shape	relative energy (kcal/mol)
1	H17-O1-B2-O3 -1°; O1-B2-O3-H18 -180°; O1-B2-C4-Cl5 -177°; B2-C4-C6-C7 58°; C4-C6-C7-C8 -86°	0.00
2	H17-O1-B2-O3 -1°; O1-B2-O3-H18 -180°; O1-B2-C4-Cl5 178°; B2-C4-C6-C7 -172°; C4-C6-C7-C8 81°	0.53
3	H17-O1-B2-O3 178°; O1-B2-O3-H18 177°; O1-B2-C4-Cl5 5°; B2-C4-C6-C7 -66°; C4-C6-C7-C8 -71°	3.09
4	H17-O1-B2-O3 -177°; O1-B2-O3-H18 180°; O1-B2-C4-Cl5 -170°; B2-C4-C6-C7 58°; C4-C6-C7-C8 -82°	3.64

**N#Cc1nc(C(=O)O)c[nH]1**

conformer	shape	relative energy (kcal/mol)
1	N4-C5-C6-O7 -180°; C5-C6-O8-H11 0°; hydrogen bond O8-H···N4 2.14 Å	0.00
2	N4-C5-C6-O7 179°; C5-C6-O8-H11 180°	1.04
3	N4-C5-C6-O7 0°; C5-C6-O8-H11 -180°	1.88

**C#CCC(=O)CC(=O)OC**

conformer	shape	relative energy (kcal/mol)
1	C2-C3-C4-O5 -148°; C3-C4-C6-C7 51°; C4-C6-C7-O8 21°; C6-C7-O9-C10 -178°	0.00
2	C2-C3-C4-O5 167°; C3-C4-C6-C7 -56°; C4-C6-C7-O8 160°; C6-C7-O9-C10 180°	0.80